Isomers (calculated, isolated molecules, 298.15 K)

C11H14O3S (±3 kJ/mol):

isomer: relative enthalpy (kJ/mol)
C[S@@](=O)C[C@@H](Cc1ccccc1)C(=O)O: 0.0
Cc1ccc(C[C@@H](C(=O)O)[S@](C)=O)cc1: 0.3
C[C@@H](COc1ccccc1)OC(=O)CS: 20.1
COc1ccc(CC(=O)OCSC)cc1: 35.8
O=C(COc1ccccc1)SCCCO: 46.4
Cc1ccc(COC(=O)C[S@@](C)=O)cc1: 48.7
Cc1ccc(CC(=O)OC[S@@](C)=O)cc1: 56.3
OCCCC(=S)OCOc1ccccc1: 90.6
OCCCOC(=S)COc1ccccc1: 106.9
C[C@@H](C[C@H]1CO1)OC(=O)Cc1cccs1: 109.1
COCCC(=S)OCOc1ccccc1: 134.4
C=CS(=O)(=O)CCc1ccc(OC)cc1: 142.4

C8H11NO2 (±0.9 kJ/mol):

CC#C[C@@H]1CC[C@@H]([N+](=O)[O-])C1: 0.0
CC#C[C@@H]1CC[C@H]([N+](=O)[O-])C1: 1.6

C17H23N (±3 kJ/mol):

CC(C)(C)c1ccc2ccc(C(C)(C)C)nc2c1: 0.0
CCc1ccc([C@@H](C)C2CCCCC2)c(C#N)c1: 38.0
CC(C)(C)[C@H]1CC[C@H](c2ccc(C#N)cc2)CC1: 39.8
C(=C/[C@@H]1CC[C@@H]2CCCC[C@H]2C1)/c1cccnc1: 83.9
C=C[C@@]1(C(=C)C(C)C)CCc2ccncc2CC1: 176.5

C15H22N2O3 (±1.3 kJ/mol):

CN(C)c1cccc(C[C@@]23OCCOC[C@@H]2NCO3)c1: 0.0
CN(C)c1cccc(C[C@@]23OCCOC[C@H]2NCO3)c1: 27.8

C7H8BrN9 (±1.1 kJ/mol):

CN(C)c1ncnnc1/N=N/c1n[nH]c(Br)n1: 0.0
CN(C)c1ncnnc1/N=N\c1n[nH]c(Br)n1: 19.7

C12H13ClO3 (±1.1 kJ/mol):

CC(=O)O[C@@H](Cc1ccc(Cl)cc1)[C@H]1CO1: 0.0
CC(=O)O[C@@H](Cc1ccc(Cl)cc1)[C@@H]1CO1: 0.3

C5H7BrO2 (±0.8 kJ/mol):

C/C(O)=C/C(=O)CBr: 0.0
C/C(O)=C\C(=O)CBr: 39.4

C12H16FNO (±1 kJ/mol):

CC(C)(C)/C(Cc1ccc(F)cc1)=N/O: 0.0
CC(C)(C)/C(Cc1ccc(F)cc1)=N\O: 13.1